Reaction enthalpies from bond strengths (computed, isolated molecules, 298.15 K, bond dissociation enthalpies in kcal/mol, machine-learned potential, ±0.5 kcal/mol):

CS(=O)(=O)C(=O)CCC(=O)C1CCC1 + chlorine (ClCl) -> hydrogen chloride (Cl) + CS(=O)(=O)C(=O)CCC(=O)C1(Cl)CCC1
Broken: H-C in CS(=O)(=O)C(=O)CCC(=O)C1CCC1 90.9, Cl-Cl in chlorine (ClCl) 57.8
Formed: H-Cl in hydrogen chloride (Cl) 103.0, C-Cl in CS(=O)(=O)C(=O)CCC(=O)C1(Cl)CCC1 77.4
ΔH = 148.7 - 180.4 = -31.7 kcal/mol

CSc1cnc(C=O)cn1 + ammonia (N) -> methylamine (CN) + O=Cc1cnc(S)cn1
Broken: C-S in CSc1cnc(C=O)cn1 75.4, N-H in ammonia (N) 107.2
Formed: C-N in methylamine (CN) 84.2, S-H in O=Cc1cnc(S)cn1 87.0
ΔH = 182.6 - 171.2 = 11.4 kcal/mol

CS(=O)(=O)N1CCN(CN)CC1 + water (O) -> CS(=O)(=O)N1CCN(CO)CC1 + ammonia (N)
Broken: C-N in CS(=O)(=O)N1CCN(CN)CC1 81.7, O-H in water (O) 118.6
Formed: C-O in CS(=O)(=O)N1CCN(CO)CC1 91.4, N-H in ammonia (N) 107.2
ΔH = 200.3 - 198.6 = 1.7 kcal/mol

O=C(OCC(F)(F)F)C(O)Br + hydrogen ([H][H]) -> OCBr + O=COCC(F)(F)F
Broken: C-C in O=C(OCC(F)(F)F)C(O)Br 89.3, H-H in hydrogen ([H][H]) 104.1
Formed: C-H in OCBr 96.0, C-H in O=COCC(F)(F)F 100.3
ΔH = 193.4 - 196.3 = -2.9 kcal/mol